**Computed bond dissociation enthalpy by substituent (isolated molecules, 298.15 K, ±0.03 eV)**

substituent,molecule,product,bond dissociation enthalpy (eV)
chloro,N#CC(N)(CCl)CCl,[C]#N + N[C](CCl)CCl,4.499
methoxycarbonyl,COC(=O)CC(N)(C#N)CCl,COC(=O)C[C](N)CCl + [C]#N,4.520
propynyl,CC#CCC(N)(C#N)CCl,CC#CC[C](N)CCl + [C]#N,4.633
H,CC(N)(C#N)CCl,C[C](N)CCl + [C]#N,4.646
4-methylphenyl,Cc1ccc(CC(N)(C#N)CCl)cc1,Cc1ccc(C[C](N)CCl)cc1 + [C]#N,4.662
ethyl,CCCC(N)(C#N)CCl,CCC[C](N)CCl + [C]#N,4.664
cyclopropyl,N#CC(N)(CCl)CC1CC1,[C]#N + N[C](CCl)CC1CC1,4.669

substituent,molecule,product,bond dissociation enthalpy (eV)
dimethylamino,CN(C)C(CN)NC(=O)c1ccccc1,CN(C)C(CN)[N]C(=O)c1ccccc1 + [H],4.601
phenyl,NCC(NC(=O)c1ccccc1)c1ccccc1,NCC([N]C(=O)c1ccccc1)c1ccccc1 + [H],4.603
acetamido,CC(=O)NC(CN)NC(=O)c1ccccc1,CC(=O)NC(CN)[N]C(=O)c1ccccc1 + [H],4.651
ethyl,CCC(CN)NC(=O)c1ccccc1,CCC(CN)[N]C(=O)c1ccccc1 + [H],4.656
hydroxymethyl,NCC(CO)NC(=O)c1ccccc1,NCC(CO)[N]C(=O)c1ccccc1 + [H],4.667
amino,NCC(N)NC(=O)c1ccccc1,NCC(N)[N]C(=O)c1ccccc1 + [H],4.675
aminomethyl,NCC(CN)NC(=O)c1ccccc1,NCC(CN)[N]C(=O)c1ccccc1 + [H],4.682
bromo,NCC(Br)NC(=O)c1ccccc1,NCC(Br)[N]C(=O)c1ccccc1 + [H],4.714
methoxy,COC(CN)NC(=O)c1ccccc1,COC(CN)[N]C(=O)c1ccccc1 + [H],4.724
chloro,NCC(Cl)NC(=O)c1ccccc1,NCC(Cl)[N]C(=O)c1ccccc1 + [H],4.764
hydroxy,NCC(O)NC(=O)c1ccccc1,NCC(O)[N]C(=O)c1ccccc1 + [H],4.768
nitro,NCC(NC(=O)c1ccccc1)[N+](=O)[O-],NCC([N]C(=O)c1ccccc1)[N+](=O)[O-] + [H],4.810